Isomers, calculated (isolated molecules, 298.15 K):

C14H15N3O4 (±0.04 eV)

| isomer | ΔH relative to the lowest isomer listed (eV) |
| --- | --- |
| O=C(O)c1ccccc1O[C@@H]1CNCc2nc[nH]c2OC1 | 0.399 |
| CO[C@@H]1Cc2cccc(O)c2C[C@@H]1C(=O)Nc1nnco1 | 0.403 |
| COC(=O)c1cc(OC)c2c3c(cnc2n1)C[C@@H](OC)N3 | 0.194 |
| COc1cc(C(N)=O)cc(N)c1Oc1ccncc1CO | 0.000 |

C7H14N2OS (±0.009 eV)

| isomer | ΔH relative to the lowest isomer listed (eV) |
| --- | --- |
| CC(C)[C@@H]1CNS[C@H]1C(N)=O | 0.000 |
| CC(C)[C@@H]1CNS[C@@H]1C(N)=O | 0.131 |